Deprotonation enthalpies (computed, isolated molecules, 298.15 K, from a machine-learned potential, ±0.02 eV):

O=C1CC([N+](=O)[O-])CCN1Cc1ccccc1:

ion formed	atom	deprotonation enthalpy (eV)
O=C1C[C-]([N+](=O)[O-])CCN1Cc1ccccc1	C	15.105
O=C1[CH-]C([N+](=O)[O-])CCN1Cc1ccccc1	C	15.335

NC(=O)CC(F)(F)F:

ion formed	atom	deprotonation enthalpy (eV)
[NH-]C(=O)CC(F)(F)F	N	15.267
NC(=O)[CH-]C(F)(F)F	C	15.383

C#CCC=CN(C)CC(C)=O:

ion formed	atom	deprotonation enthalpy (eV)
C#CCC=CN(C)[CH-]C(C)=O	C	15.606
C#CCC=CN(C)CC([CH2-])=O	C	15.650
[C-]#CCC=CN(C)CC(C)=O	C	16.241

NS(=O)(=O)c1ccc(F)cc1:

ion formed	atom	deprotonation enthalpy (eV)
[NH-]S(=O)(=O)c1ccc(F)cc1	N	14.702

CC(O)=Cc1ccc(N)cc1:

ion formed	atom	deprotonation enthalpy (eV)
CC([O-])=Cc1ccc(N)cc1	O	15.028
CC(O)=Cc1ccc([NH-])cc1	N	15.681

CS(=O)(=O)C1CCCC(N)O1:

ion formed	atom	deprotonation enthalpy (eV)
[CH2-]S(=O)(=O)C1CCCC(N)O1	C	15.788
CS(=O)(=O)[C-]1CCCC(N)O1	C	16.060

C=CC(Br)OC=CCC(=O)O:

ion formed	atom	deprotonation enthalpy (eV)
C=CC(Br)OC=CCC(=O)[O-]	O	14.724
C=CC(Br)OC=C[CH-]C(=O)O	C	15.169

COC(=O)C1CCN(C2CC2)CC1:

ion formed	atom	deprotonation enthalpy (eV)
COC(=O)[C-]1CCN(C2CC2)CC1	C	16.030